# Calculated effects of one substituent (isolated molecules, 298.15 K, ±2 kJ/mol)

## Bond dissociation enthalpy

substituent: molecule; product; bond dissociation enthalpy (kJ/mol)
formyl: CN(C)C(C=O)c1ccccc1; CN(C)[CH]C=O + [c]1ccccc1; 329
4-aminophenyl: CN(C)C(c1ccccc1)c1ccc(N)cc1; CN(C)[CH]c1ccc(N)cc1 + [c]1ccccc1; 364
methyl: CC(c1ccccc1)N(C)C; C[CH]N(C)C + [c]1ccccc1; 396
H: CN(C)Cc1ccccc1; [CH2]N(C)C + [c]1ccccc1; 397
methoxy: COC(c1ccccc1)N(C)C; CO[CH]N(C)C + [c]1ccccc1; 406
hydroxy: CN(C)C(O)c1ccccc1; CN(C)[CH]O + [c]1ccccc1; 408

substituent: molecule; product; bond dissociation enthalpy (kJ/mol)
isopropenyl: C=C(C)COP(=O)(OC)OC; [CH2]OP(=O)(OC)OCC(=C)C + [H]; 417
isopropyl: COP(=O)(OC)OCC(C)C; [CH2]OP(=O)(OC)OCC(C)C + [H]; 417
ethyl: CCCOP(=O)(OC)OC; [CH2]OP(=O)(OC)OCCC + [H]; 417
trimethylsilyl: COP(=O)(OC)OC[Si](C)(C)C; [CH2]OP(=O)(OC)OC[Si](C)(C)C + [H]; 417
4-chlorophenyl: COP(=O)(OC)OCc1ccc(Cl)cc1; [CH2]OP(=O)(OC)OCc1ccc(Cl)cc1 + [H]; 418
phenyl: COP(=O)(OC)OCc1ccccc1; [CH2]OP(=O)(OC)OCc1ccccc1 + [H]; 418
methoxycarbonyl: COC(=O)COP(=O)(OC)OC; [CH2]OP(=O)(OC)OCC(=O)OC + [H]; 419
4-aminophenyl: COP(=O)(OC)OCc1ccc(N)cc1; [CH2]OP(=O)(OC)OCc1ccc(N)cc1 + [H]; 419
amino: COP(=O)(OC)OCN; [CH2]OP(=O)(OC)OCN + [H]; 419
4-fluorophenyl: COP(=O)(OC)OCc1ccc(F)cc1; [CH2]OP(=O)(OC)OCc1ccc(F)cc1 + [H]; 419
hydroxymethyl: COP(=O)(OC)OCCO; [CH2]OP(=O)(OC)OCCO + [H]; 419
chloro: COP(=O)(OC)OCCl; [CH2]OP(=O)(OC)OCCl + [H]; 420
dihydroxyboryl: COP(=O)(OC)OCB(O)O; [CH2]OP(=O)(OC)OCB(O)O + [H]; 420
carbamoyl: COP(=O)(OC)OCC(N)=O; [CH2]OP(=O)(OC)OCC(N)=O + [H]; 420
cyano: COP(=O)(OC)OCC#N; [CH2]OP(=O)(OC)OCC#N + [H]; 421
allyl: C=CCCOP(=O)(OC)OC; [CH2]OP(=O)(OC)OCCC=C + [H]; 421
2-hydroxyethyl: COP(=O)(OC)OCCCO; [CH2]OP(=O)(OC)OCCCO + [H]; 422
difluoromethyl: COP(=O)(OC)OCC(F)F; [CH2]OP(=O)(OC)OCC(F)F + [H]; 422
nitro: COP(=O)(OC)OC[N+](=O)[O-]; [CH2]OP(=O)(OC)OC[N+](=O)[O-] + [H]; 423
methylsulfonyl: COP(=O)(OC)OCS(C)(=O)=O; [CH2]OP(=O)(OC)OCS(C)(=O)=O + [H]; 424

## Deprotonation enthalpy

substituent: molecule; product; deprotonation enthalpy (kJ/mol)
nitro: O=[N+]([O-])CCCC1CC1; O=[N+]([O-])[CH-]CCC1CC1; 1486
formyl: O=CCCCC1CC1; O=C[CH-]CCC1CC1; 1520
acetyl: CC(=O)CCCC1CC1; CC(=O)[CH-]CCC1CC1; 1529
methylsulfonyl: CS(=O)(=O)CCCC1CC1; CS(=O)(=O)[CH-]CCC1CC1; 1540
carboxy: O=C(O)CCCC1CC1; O=C(O)[CH-]CCC1CC1; 1541
methoxycarbonyl: COC(=O)CCCC1CC1; COC(=O)[CH-]CCC1CC1; 1552
carbamoyl: NC(=O)CCCC1CC1; NC(=O)[CH-]CCC1CC1; 1564
cyano: N#CCCCC1CC1; N#C[CH-]CCC1CC1; 1566
methylsulfinyl: CS(=O)CCCC1CC1; CS(=O)[CH-]CCC1CC1; 1571